## Enthalpies of isomers (calculated, isolated molecules, 298.15 K)

### C9H12N2O (±0.5 kcal/mol)

isomer	ΔH relative to the lowest isomer listed (kcal/mol)
Cc1cccc(NCC(N)=O)c1	0.0
CC(=O)c1cc(N(C)C)ccn1	21.8
CO[C@H]1CCNc2cnccc21	29.3
COc1ccc([C@H]2N[C@H]2N)cc1	48.6

### C10H13ClN2O (±0.6 kcal/mol)

isomer	ΔH relative to the lowest isomer listed (kcal/mol)
C[C@H](N)C(=O)NCc1ccc(Cl)cc1	8.8
CN(C)c1cccc(C(=O)NCCl)c1	20.7
CO/C(Cc1ccc(N)cc1)=N/CCl	31.3
CN(C)[C@H](Cl)NC(=O)c1ccccc1	17.8
NC(=O)CC[C@H](Cl)c1ccc(N)cc1	0.0

### C14H11NO (±0.7 kcal/mol)

isomer	ΔH relative to the lowest isomer listed (kcal/mol)
N#Cc1ccc(-c2ccc(CO)cc2)cc1	0.0
COc1ccc(-c2ccc(C#N)cc2)cc1	5.8

### C11H12FN5O (±0.3 kcal/mol)

isomer	ΔH relative to the lowest isomer listed (kcal/mol)
O=Cc1ccnc(/N=N/[C@H]2CN[C@]3(F)CC[C@@H]23)n1	2.9
O=Cc1ccnc(/N=N/[C@H]2CN[C@@]3(F)CC[C@H]23)n1	0.0

### C5H10BN3O4S (±0.2 kcal/mol)

isomer	ΔH relative to the lowest isomer listed (kcal/mol)
CS[C@H](N[C@@H](O)c1ncno1)B(O)O	0.0
CS[C@H](N[C@H](O)c1ncno1)B(O)O	2.5

### C8H16N2O (±0.2 kcal/mol)

isomer	ΔH relative to the lowest isomer listed (kcal/mol)
CC(C)(C)C/C=N\CC(N)=O	2.3
CC(C)(C)C/C=N/CC(N)=O	0.0